**Isomers (computed, gas phase, 298.15 K)**

**C11H10O2 (±0.6 kcal/mol)**

isomer: enthalpy above the lowest of these (kcal/mol)
CCc1cc(=O)c2ccccc2o1: 0.0
CCc1ccc2cc(C=O)oc2c1: 9.8
CC#Cc1ccc(OC(C)=O)cc1: 28.9
c1coc(-c2ccc(C3CC3)o2)c1: 47.1
CC#C/C=C/C(=O)Cc1ccco1: 65.0
C#C/C=C/OCC(=C)c1ccco1: 88.8

**C13H22O2 (±0.2 kcal/mol)**

CO[C@H]1[C@H]2CCC[C@H]2C[C@H]2COCC[C@@H]21: 0.0
CO[C@H]1[C@@H]2CCC[C@@H]2C[C@H]2COCC[C@H]21: 2.0
CO[C@H]1[C@H]2CCC[C@H]2C[C@H]2COCC[C@H]21: 4.4
CO[C@H]1[C@@H]2CCC[C@H]2C[C@@H]2COCC[C@H]21: 6.1

**C14H16S (±0.2 kcal/mol)**

C=C[C@H](C#CC)C[C@H](C=C)c1cccs1: 0.0
C=C[C@H](C#CC)C[C@@H](C=C)c1cccs1: 1.0

**C13H14 (±0.2 kcal/mol)**

CC#C[C@H]1C[C@@H]1c1ccc(C)cc1: 0.0
CC#C[C@H]1C[C@H]1c1ccc(C)cc1: 0.2

**C12H20N4O (±0.3 kcal/mol)**

NC[C@H]1C[C@@H](CCCc2cncnn2)CCO1: 0.0
NC[C@H]1C[C@H](CCCc2cncnn2)CCO1: 3.2

**C13H21N3O2S (±0.3 kcal/mol)**

CS[C@]1(CC(C)=O)C[C@@H](CN)c2c(cnn2C)[C@H]1O: 0.0
CS[C@]1(CC(C)=O)C[C@@H](CN)c2c(cnn2C)[C@@H]1O: 1.5
CS[C@]1(CC(C)=O)C[C@H](CN)c2c(cnn2C)[C@@H]1O: 1.5
CS[C@]1(CC(C)=O)C[C@H](CN)c2c(cnn2C)[C@H]1O: 1.8

**C15H25N3O2Si (±0.3 kcal/mol)**

C[Si](C)(C)[C@]12NC[C@@H](OCc3ccncn3)C[C@H]1CCO2: 0.0
C[Si](C)(C)[C@]12NC[C@H](OCc3ccncn3)C[C@H]1CCO2: 0.5
C[Si](C)(C)[C@]12NC[C@H](OCc3ccncn3)C[C@@H]1CCO2: 10.4
C[Si](C)(C)[C@]12NC[C@@H](OCc3ccncn3)C[C@@H]1CCO2: 11.0

**C5H9ClN2O2 (±0.5 kcal/mol)**

CC(=O)NCC(=O)NCCl: 0.0
CN(C)/C=N/OC(=O)CCl: 65.0